Calculated reaction enthalpies from bond strengths (isolated molecules, 298.15 K, bond dissociation enthalpies in kcal/mol, ±0.5 kcal/mol)

O=CCC(CF)CCCl + methane, C -> CCC(CF)CC=O + chloromethane, CCl: ΔH 4.9 kcal/mol
  broken: C-C in O=CCC(CF)CCCl 89.1, C-H in methane, C 104.7
  formed: C-C in CCC(CF)CC=O 89.8, C-H in chloromethane, CCl 99.1